## Conformers (computed, gas phase, atoms numbered as in the SMILES, hydrogens last, from a machine-learned potential, ±0.4 kJ/mol)

### C=C(C)CC(C)=S

conformer,shape,energy above the lowest (kJ/mol)
1,C1-C2-C4-C5 -113°; C2-C4-C5-C6 72°,0.00
2,C1-C2-C4-C5 -15°; C2-C4-C5-C6 -78°,3.84
3,C1-C2-C4-C5 -70°; C2-C4-C5-C6 -65°,7.03
4,C1-C2-C4-C5 -117°; C2-C4-C5-C6 -102°,7.33

### OCC[C@H]1CC[C@@H](CO)C1

conformer,shape,energy above the lowest (kJ/mol)
1,H11-O1-C2-C3 61°; O1-C2-C3-C4 59°; C2-C3-C4-C5 62°; C6-C7-C8-O9 -179°; C7-C8-O9-H24 179°,0.00
2,H11-O1-C2-C3 64°; O1-C2-C3-C4 59°; C2-C3-C4-C5 62°; C6-C7-C8-O9 -64°; C7-C8-O9-H24 60°,0.18
3,H11-O1-C2-C3 -180°; O1-C2-C3-C4 179°; C2-C3-C4-C5 64°; C6-C7-C8-O9 -177°; C7-C8-O9-H24 -63°,0.56
4,H11-O1-C2-C3 -63°; O1-C2-C3-C4 -60°; C2-C3-C4-C5 178°; C6-C7-C8-O9 -179°; C7-C8-O9-H24 179°,0.82
5,H11-O1-C2-C3 -179°; O1-C2-C3-C4 -178°; C2-C3-C4-C5 177°; C6-C7-C8-O9 -178°; C7-C8-O9-H24 -61°,0.95

### C#Cc1c(O)oc2cc(OC)cc([C@H](C)C(C)C)c12

conformer,shape,energy above the lowest (kJ/mol)
1,C3-C4-O5-H21 0°; C8-C9-O10-C11 0°; C12-C13-C14-C15 24°; C13-C14-C16-C17 69°,0.00
2,C3-C4-O5-H21 0°; C8-C9-O10-C11 0°; C12-C13-C14-C15 55°; C13-C14-C16-C17 -178°,0.17
3,C3-C4-O5-H21 1°; C8-C9-O10-C11 -179°; C12-C13-C14-C15 57°; C13-C14-C16-C17 -180°,1.57
4,C3-C4-O5-H21 0°; C8-C9-O10-C11 1°; C12-C13-C14-C15 47°; C13-C14-C16-C17 -59°,2.47
5,C3-C4-O5-H21 0°; C8-C9-O10-C11 -180°; C12-C13-C14-C15 -115°; C13-C14-C16-C17 -179°,5.05

### Cl[C@H](Cc1ccco1)c1ccccc1

conformer,shape,energy above the lowest (kJ/mol)
1,Cl1-C2-C3-C4 178°; C2-C3-C4-C5 113°; Cl1-C2-C9-C10 49°,0.00
2,Cl1-C2-C3-C4 174°; C2-C3-C4-C5 111°; Cl1-C2-C9-C10 46°,0.10
3,Cl1-C2-C3-C4 62°; C2-C3-C4-C5 -116°; Cl1-C2-C9-C10 59°,3.34
4,Cl1-C2-C3-C4 177°; C2-C3-C4-C5 -88°; Cl1-C2-C9-C10 -133°,3.44
5,Cl1-C2-C3-C4 -69°; C2-C3-C4-C5 82°; Cl1-C2-C9-C10 -133°,5.18

### N#CC(O)(O)Cc1ccccc1

conformer,shape,energy above the lowest (kJ/mol)
1,C2-C3-O4-H13 -67°; C2-C3-O5-H14 -167°; C2-C3-C6-C7 171°; C3-C6-C7-C8 -95°,0.00
2,C2-C3-O4-H13 -68°; C2-C3-O5-H14 -67°; C2-C3-C6-C7 66°; C3-C6-C7-C8 -88°,3.69
3,C2-C3-O4-H13 -57°; C2-C3-O5-H14 -177°; C2-C3-C6-C7 -58°; C3-C6-C7-C8 -84°,7.80
4,C2-C3-O4-H13 -173°; C2-C3-O5-H14 -60°; C2-C3-C6-C7 63°; C3-C6-C7-C8 -86°,8.61